**Computed geometry of CS(=O)(=O)[C@H]1C[C@]2(N(C/C=N\O)c3cccc(Cl)c3)CCOC[C@@H]12, C16H21ClN2O4S (isolated molecules, Å, at the energy minimum)**

Rotational constants (GHz): 0.251, 0.163, 0.150

45
CS(=O)(=O)[C@H]1C[C@]2(N(C/C=N\O)c3cccc(Cl)c3)CCOC[C@@H]12 C16H21ClN2O4S
H -1.521 2.334 -4.702
S -1.755 0.489 2.564
H 1.256 -1.807 -1.501
H -3.190 1.360 0.907
H -2.224 -1.733 2.341
C 0.694 -2.286 -0.699
H -2.148 -2.174 -0.052
Cl -2.220 -0.423 -4.676
H 0.991 1.879 1.727
H 1.190 -3.873 0.724
H 1.485 -0.646 2.560
H -2.226 -0.422 -0.306
O -2.866 0.333 3.459
C 1.662 -2.986 0.290
H 0.058 -3.047 -1.157
C -0.891 -0.062 -2.369
C -1.147 1.889 -3.793
C 1.779 1.702 1.007
C -2.245 1.668 1.345
H -1.067 -1.118 -2.239
H -0.247 3.678 -3.034
H 2.210 -0.310 0.492
O 3.744 2.195 0.114
H -1.468 1.777 0.595
H -2.380 2.590 1.907
H 4.391 2.889 0.253
C -0.198 0.691 -1.414
C -1.699 -1.217 0.209
H 2.554 -3.319 -0.235
H -0.385 -2.741 1.454
C -0.134 -1.238 0.069
O 2.149 -2.135 1.327
C -1.556 -1.106 1.756
C 1.674 0.538 0.069
H 1.161 -2.282 3.154
H 2.178 0.786 -0.864
C 0.032 2.050 -1.685
C -0.435 2.629 -2.854
N 0.276 0.146 -0.201
O -0.480 0.893 3.091
H 0.576 2.656 -0.974
C -0.145 -1.676 1.542
C 1.172 -1.644 2.267
C -1.359 0.548 -3.527
N 2.753 2.524 1.060